Enthalpies of homolysis of O=C(O)c1ccccc1CC#COc1nnc[nH]1 (computed, gas phase, 298.15 K, ±0.7 kcal/mol):

bond: radicals formed, enthalpy of homolysis (kcal/mol)
- C-O: O=[C]c1ccccc1CC#COc1nnc[nH]1 + [OH] (hydroxyl radical), 109.4
- C-C: O=[C]O + C(#COc1nnc[nH]1)Cc1[c]cccc1, 108.0
- C-C: O=C(O)c1[c]cccc1 + [CH2]C#COc1nnc[nH]1, 95.2
- C-C: [CH2]c1ccccc1C(=O)O + [C]#COc1nnc[nH]1, 111.1
- C-O: [C]#CCc1ccccc1C(=O)O + [O]c1nnc[nH]1, 85.3
- C-O: [O]C#CCc1ccccc1C(=O)O + [c]1nnc[nH]1, 71.3
- O-H: [O]C(=O)c1ccccc1CC#COc1nnc[nH]1 + [H] (hydrogen atom), 109.6
- C-H: O=C(O)c1[c]cccc1CC#COc1nnc[nH]1 + [H] (hydrogen atom), 113.4
- C-H: O=C(O)c1c[c]ccc1CC#COc1nnc[nH]1 + [H] (hydrogen atom), 113.6
- C-H: O=C(O)c1cc[c]cc1CC#COc1nnc[nH]1 + [H] (hydrogen atom), 113.1
- C-H: O=C(O)c1ccc[c]c1CC#COc1nnc[nH]1 + [H] (hydrogen atom), 113.3
- C-H: O=C(O)c1ccccc1[CH]C#COc1nnc[nH]1 + [H] (hydrogen atom), 82.6
- C-H: O=C(O)c1ccccc1CC#COc1nn[c][nH]1 + [H] (hydrogen atom), 118.3
- N-H: O=C(O)c1ccccc1CC#COC1=NN=C[N]1 + [H] (hydrogen atom), 97.1